Bond lengths and angles, calculated (gas phase, atoms numbered as in the SMILES, hydrogens last)

C#Cc1ccc(C(F)(F)F)nc1

bond: length (Å)
C1#C2: 1.206
C2-C3: 1.428
C3:C4: 1.393
C4:C5: 1.388
C5:C6: 1.386
C6-C7: 1.510
C7-F8: 1.332
C7-F9: 1.338
C7-F10: 1.333
C6:N11: 1.333
N11:C12: 1.327
C12:C3: 1.402
C1-H13: 1.062
C4-H14: 1.080
C5-H15: 1.078
C12-H16: 1.081

angle: value (degrees)
C1-C2-C3: 179.7
C2-C3-C4: 121.6
C2-C3-C12: 120.4
C4-C3-C12: 118.0
C3-C4-C5: 119.0
C4-C5-C6: 117.9
C5-C6-C7: 121.3
C5-C6-N11: 124.3
C7-C6-N11: 114.4
C6-C7-F8: 111.4
C6-C7-F9: 111.2
C6-C7-F10: 111.4
F8-C7-F9: 107.5
F8-C7-F10: 107.6

C#Cc1ccc(C)cn1

bond: length (Å)
C1#C2: 1.206
C2-C3: 1.435
C3:C4: 1.396
C4:C5: 1.386
C5:C6: 1.391
C6-C7: 1.500
C6:C8: 1.395
C8:N9: 1.331
N9:C3: 1.341
C1-H10: 1.061
C4-H11: 1.080
C5-H12: 1.082
C7-H13: 1.088
C7-H14: 1.090
C7-H15: 1.088
C8-H16: 1.084

angle: value (degrees)
C1-C2-C3: 178.2
C2-C3-C4: 119.9
C2-C3-N9: 117.3
C4-C3-N9: 122.7
C3-C4-C5: 118.7
C4-C5-C6: 119.6
C5-C6-C7: 122.2
C5-C6-C8: 116.8
C7-C6-C8: 121.0
C6-C8-N9: 124.9
C8-N9-C3: 117.2

C#Cc1ccc(C=O)nc1

bond: length (Å)
C1#C2: 1.207
C2-C3: 1.427
C3:C4: 1.397
C4:C5: 1.383
C5:C6: 1.392
C6-C7: 1.488
C7=O8: 1.209
C6:N9: 1.338
N9:C10: 1.329
C10:C3: 1.401
C1-H11: 1.062
C4-H12: 1.080
C5-H13: 1.080
C7-H14: 1.101
C10-H15: 1.082

angle: value (degrees)
C1-C2-C3: 179.9
C2-C3-C4: 121.4
C2-C3-C10: 120.3
C4-C3-C10: 118.3
C3-C4-C5: 118.7
C4-C5-C6: 118.4
C5-C6-C7: 120.9
C5-C6-N9: 123.9
C7-C6-N9: 115.2
C6-C7-O8: 123.4
C6-N9-C10: 117.4
N9-C10-C3: 123.4

C#Cc1ccc(CN)cn1

bond: length (Å)
C1#C2: 1.206
C2-C3: 1.436
C3:C4: 1.398
C4:C5: 1.384
C5:C6: 1.393
C6-C7: 1.503
C7-N8: 1.462
C6:C9: 1.392
C9:N10: 1.334
N10:C3: 1.339
C1-H11: 1.061
C4-H12: 1.080
C5-H13: 1.081
C7-H14: 1.092
C7-H15: 1.095
N8-H16: 1.011
N8-H17: 1.012
C9-H18: 1.084

angle: value (degrees)
C1-C2-C3: 177.9
C2-C3-C4: 119.7
C2-C3-N10: 117.3
C4-C3-N10: 122.9
C3-C4-C5: 118.9
C4-C5-C6: 119.1
C5-C6-C7: 121.5
C5-C6-C9: 117.4
C7-C6-C9: 121.1
C6-C7-N8: 110.5
C6-C9-N10: 124.7
C9-N10-C3: 117.0

C#Cc1ccc(Cc2ccccc2)nc1

bond: length (Å)
C1#C2: 1.207
C2-C3: 1.428
C3:C4: 1.396
C4:C5: 1.383
C5:C6: 1.395
C6-C7: 1.505
C7-C8: 1.511
C8:C9: 1.392
C9:C10: 1.392
C10:C11: 1.389
C11:C12: 1.392
C12:C13: 1.389
C6:N14: 1.339
N14:C15: 1.331
C15:C3: 1.397
C13:C8: 1.396
C1-H16: 1.061
C4-H17: 1.081
C5-H18: 1.081
C7-H19: 1.089
C7-H20: 1.090
C9-H21: 1.083
C10-H22: 1.081
C11-H23: 1.081
C12-H24: 1.081
C13-H25: 1.082
C15-H26: 1.082

angle: value (degrees)
C1-C2-C3: 179.6
C2-C3-C4: 121.8
C2-C3-C15: 120.6
C4-C3-C15: 117.6
C3-C4-C5: 118.8
C4-C5-C6: 119.4
C5-C6-C7: 121.2
C5-C6-N14: 122.2
C7-C6-N14: 116.6
C6-C7-C8: 111.2
C7-C8-C9: 120.9
C7-C8-C13: 120.1
C9-C8-C13: 118.9
C8-C9-C10: 120.7

C#Cc1ccc(F)nc1

bond: length (Å)
C1#C2: 1.206
C2-C3: 1.428
C3:C4: 1.401
C4:C5: 1.381
C5:C6: 1.390
C6-F7: 1.332
C6:N8: 1.307
N8:C9: 1.337
C9:C3: 1.393
C1-H10: 1.062
C4-H11: 1.080
C5-H12: 1.078
C9-H13: 1.081

angle: value (degrees)
C1-C2-C3: 179.8
C2-C3-C4: 121.5
C2-C3-C9: 120.8
C4-C3-C9: 117.8
C3-C4-C5: 119.2
C4-C5-C6: 116.8
C5-C6-F7: 118.0
C5-C6-N8: 126.0
F7-C6-N8: 116.0
C6-N8-C9: 116.7
N8-C9-C3: 123.5